Enthalpies of isomers (computed, isolated molecules, 298.15 K, ±0.3 kcal/mol):

C12H16ClN3O2

isomer	relative enthalpy (kcal/mol)
C[C@H]1[C@H](Cl)[C@@H](C(=O)Oc2cnn[nH]2)C[C@H]2CC[C@@H]21	4.7
C[C@H]1[C@H](Cl)[C@H](C(=O)Oc2cnn[nH]2)C[C@@H]2CC[C@@H]21	2.1
C[C@H]1[C@H](Cl)[C@@H](C(=O)Oc2cnn[nH]2)C[C@@H]2CC[C@@H]21	0.1
C[C@H]1[C@H](Cl)[C@@H](C(=O)Oc2cnn[nH]2)C[C@H]2CC[C@H]21	0.0

C7H8F5N5O2

isomer	relative enthalpy (kcal/mol)
FC(F)[C@]1(OC(F)(F)F)NCC[C@@H]1Oc1nnn[nH]1	3.1
FC(F)[C@]1(OC(F)(F)F)NCC[C@H]1Oc1nnn[nH]1	0.0

C7H9ClO

isomer	relative enthalpy (kcal/mol)
OC/C=C/C=C\C=C\Cl	1.9
OC/C=C/C=C\C=C/Cl	1.7
OC/C=C/C=C/C=C/Cl	0.8
OC/C=C/C=C/C=C\Cl	0.0